Distorted molecules: computed positions (Å) and forces (eV/Å, ±0.009); atoms in the order of the SMILES, hydrogens last

C[Si](C)(C)[C@H](Nc1ccc(Cl)cc1)C(=O)O:

Energy above the relaxed shape: 6.176 eV

atom x y z Fx Fy Fz
C1 0.038 -2.675 1.349 -1.755 -7.404 -3.724
Si2 -0.291 -1.107 1.891 -4.599 3.422 0.486
C3 -2.218 -0.873 2.013 1.411 0.080 7.613
C4 0.466 -0.797 3.450 -0.837 0.775 4.624
C5 0.155 0.203 0.593 1.529 -0.778 0.975
N6 -0.290 -0.260 -0.670 -0.113 -4.073 1.436
C7 -0.197 0.499 -1.743 0.999 5.748 0.204
C8 -0.324 -0.005 -2.957 0.379 0.388 -6.172
C9 -0.129 0.818 -4.129 -0.702 2.291 0.793
C10 0.097 2.325 -3.978 -0.257 -7.026 -2.064
Cl11 0.357 3.180 -5.394 0.084 1.016 -0.838
C12 0.360 2.721 -2.733 -1.078 4.478 0.841
C13 0.067 1.959 -1.655 0.352 -3.801 2.076
C14 1.642 0.293 0.676 4.837 0.298 -0.909
O15 2.500 -0.359 0.025 -3.181 1.440 1.664
O16 2.178 1.222 1.616 -26.432 -0.764 1.047
H17 1.027 -2.848 0.968 0.784 -0.103 0.165
H18 -0.626 -3.024 0.314 1.507 1.298 2.718
H19 -0.258 -3.608 2.018 0.741 2.185 -0.946
H20 -2.755 -0.943 1.200 -2.576 -0.817 -4.503
H21 -2.701 -1.632 2.871 1.351 1.427 -2.361
H22 -2.604 0.099 2.499 1.144 -0.965 -0.717
H23 0.269 0.263 3.874 0.450 -1.579 -0.858
H24 1.527 -0.955 3.400 0.596 -0.029 0.241
H25 0.020 -1.507 4.325 1.051 1.397 -2.196
H26 -0.293 1.114 0.976 -0.206 0.144 -0.303
H27 -0.036 -1.287 -0.914 -0.672 2.460 0.991
H28 -0.470 -1.034 -3.230 -0.157 -0.469 0.583
H29 -0.300 0.386 -5.151 0.355 0.526 1.179
H30 0.418 3.855 -2.647 0.578 -1.538 0.407
H31 0.288 2.279 -0.647 -0.175 0.554 -0.189
H32 2.922 1.213 1.552 24.596 -0.584 -2.263

Bond to hydrogen, length, relaxed length, force on H away from its neighbour:
C1–H17 1.074 1.091 0.680
C1–H18 1.278 1.091 -3.338
C1–H19 1.186 1.091 -2.438
C3–H20 0.977 1.091 5.222
C3–H21 1.243 1.091 -3.026
C3–H22 1.153 1.091 -1.498
C4–H23 1.159 1.091 -1.835
C4–H24 1.074 1.091 0.582
C4–H25 1.212 1.091 -2.791
C5–H26 1.085 1.092 0.099
N6–H27 1.086 1.008 -2.707
C8–H28 1.075 1.082 0.322
C9–H29 1.123 1.081 -1.330
C12–H30 1.139 1.080 -1.471
C13–H31 1.080 1.080 -0.048
O16–H32 0.747 0.966 24.705

COC(=O)/C=C\[C@H](O)CCO:

Energy above the relaxed shape: 5.505 eV

atom x y z Fx Fy Fz
C1 2.907 -1.260 -2.755 -4.933 -2.365 -8.737
O2 1.426 -1.002 -2.865 2.670 0.978 0.756
C3 0.931 -0.761 -1.608 2.740 -1.381 -0.766
O4 1.658 -0.906 -0.611 -1.306 0.718 -1.425
C5 -0.430 -0.436 -1.825 -3.980 1.987 3.017
C6 -1.198 0.154 -0.785 4.015 -3.143 -1.067
C7 -0.584 0.253 0.673 -2.509 9.863 -4.101
O8 -0.110 -0.770 1.200 2.944 -6.308 3.680
C9 -1.923 1.126 1.564 1.268 -6.581 -5.407
C10 -1.475 1.373 2.870 3.027 2.888 1.804
O11 -1.308 0.245 3.650 0.247 -0.599 0.596
H12 2.894 -2.082 -2.260 1.092 -4.887 3.368
H13 3.543 -0.588 -2.613 4.169 6.423 2.984
H14 3.384 -1.465 -3.880 -2.129 -0.199 2.232
H15 -0.899 -0.621 -2.802 0.629 0.162 0.516
H16 -2.202 0.296 -1.021 -1.629 0.715 -0.012
H17 0.262 1.104 0.488 -1.686 -1.375 0.663
H18 0.860 -0.982 0.994 -2.023 0.788 -0.339
H19 -2.625 0.170 1.348 0.659 2.546 1.236
H20 -2.115 1.910 0.875 -0.325 0.858 -0.153
H21 -0.299 2.069 2.689 -3.251 -1.713 0.858
H22 -2.205 2.038 3.353 0.662 -0.084 0.477
H23 -0.758 -0.431 3.217 -0.353 0.709 -0.181

Bond to hydrogen, length, relaxed length, force on H away from its neighbour:
C1–H12 0.960 1.087 5.909
C1–H13 0.936 1.086 7.896
C1–H14 1.239 1.084 -2.813
C5–H15 1.099 1.079 -0.754
C6–H16 1.041 1.084 1.671
C7–H17 1.214 1.095 -2.240
O8–H18 1.014 0.967 -2.031
C9–H19 1.206 1.091 -2.624
C9–H20 1.061 1.093 0.792
C10–H21 1.378 1.097 -3.751
C10–H22 1.099 1.088 -0.281
O11–H23 0.973 0.964 -0.611

COCC(=S)CF:

Energy above the relaxed shape: 0.261 eV

atom x y z Fx Fy Fz
C1 1.752 -1.262 0.411 -0.009 0.027 0.011
O2 0.917 -0.317 -0.223 0.003 -0.018 -0.006
C3 -0.442 -0.658 -0.081 0.118 0.274 0.080
C4 -1.262 0.478 -0.624 -0.445 0.923 -0.034
S5 -2.472 0.270 -1.674 -0.066 -0.137 -0.097
C6 -0.922 1.902 -0.156 4.700 -4.106 0.903
F7 -0.612 1.808 1.222 -0.513 0.442 -0.555
H8 1.625 -2.255 -0.028 -0.001 -0.012 -0.002
H9 1.536 -1.316 1.481 0.003 -0.004 0.002
H10 2.776 -0.933 0.266 0.009 -0.005 -0.005
H11 -0.694 -0.786 0.981 -0.005 0.006 -0.010
H12 -0.684 -1.579 -0.615 -0.027 0.018 -0.031
H13 -1.646 2.566 -0.334 -2.718 2.441 -0.497
H14 0.064 2.139 -0.641 -1.049 0.150 0.239

Bond to hydrogen, length, relaxed length, force on H away from its neighbour:
C1–H8 1.093 1.093 0.012
C1–H9 1.093 1.093 0.002
C1–H10 1.085 1.085 0.008
C3–H11 1.099 1.099 -0.009
C3–H12 1.092 1.092 0.006
C6–H13 0.998 1.085 3.683
C6–H14 1.124 1.090 -0.992